# Reaction enthalpies from bond strengths (calculated, isolated molecules, 298.15 K, bond dissociation enthalpies in kcal/mol, ±0.5 kcal/mol)

CC=Cc1cccs1 + hydrogen, [H][H] → thiophene, c1ccsc1 + propene, C=CC: ΔH -2.3 kcal/mol
  broken: C-C in CC=Cc1cccs1 122.7, H-H in hydrogen, [H][H] 104.1
  formed: C-H in thiophene, c1ccsc1 117.9, C-H in propene, C=CC 111.2

CCC=CB(O)O + hydrogen chloride, Cl → OB(O)C=CCCl + methane, C: ΔH 4.3 kcal/mol
  broken: C-C in CCC=CB(O)O 73.6, Cl-H in hydrogen chloride, Cl 103.0
  formed: C-Cl in OB(O)C=CCCl 67.6, C-H in methane, C 104.7

CCC=CC=O + hydrogen peroxide, OO → water, O + CCC(O)=CC=O: ΔH -78.9 kcal/mol
  broken: H-C in CCC=CC=O 108.5, O-O in hydrogen peroxide, OO 50.1
  formed: H-O in water, O 118.6, C-O in CCC(O)=CC=O 118.9